## Vibrations, calculated (isolated molecules, harmonic)

### CC(=O)c1nccc(/C=N\O)n1, C7H7N3O2

Frequencies (harmonic, cm-1): 35, 79, 119, 137, 146, 182, 248, 336, 398, 400, 429, 479, 522, 554, 613, 699, 728, 798, 799, 844, 850, 892, 934, 991, 1010, 1012, 1040, 1047, 1123, 1179, 1229, 1252, 1320, 1376, 1395, 1428, 1467, 1475, 1485, 1536, 1592, 1623, 1632, 1778, 3059, 3130, 3174, 3188, 3189, 3217, 3326
Zero-point energy: 87.9 kcal/mol
Entropy at 298.15 K (vibrations below 60 cm^-1 counted as 60): 425.8 J/(mol K)
Rotational constants (GHz): 1.498, 0.748, 0.500

### FCc1cccc(/C=C/CCl)c1, C10H10ClF

Frequencies (harmonic, cm-1): 17, 18, 60, 85, 111, 193, 206, 257, 298, 362, 419, 432, 452, 550, 598, 617, 697, 723, 761, 791, 852, 903, 917, 927, 988, 992, 994, 1017, 1050, 1074, 1102, 1121, 1181, 1186, 1190, 1266, 1278, 1281, 1298, 1331, 1352, 1367, 1416, 1484, 1492, 1512, 1522, 1634, 1660, 1705, 3051, 3089, 3099, 3141, 3151, 3170, 3178, 3180, 3203, 3216
Zero-point energy: 109.0 kcal/mol
Entropy at 298.15 K (vibrations below 60 cm^-1 counted as 60): 457.2 J/(mol K)
Rotational constants (GHz): 1.321, 0.338, 0.280

### C=C/C=C/C(=O)CN, C6H9NO

Frequencies (harmonic, cm-1): 47, 79, 108, 165, 167, 225, 251, 341, 350, 518, 534, 651, 708, 853, 884, 922, 943, 953, 963, 989, 1041, 1078, 1168, 1170, 1209, 1283, 1316, 1330, 1385, 1395, 1458, 1463, 1641, 1678, 1680, 1754, 3030, 3069, 3151, 3158, 3162, 3168, 3248, 3506, 3580
Zero-point energy: 88.3 kcal/mol
Entropy at 298.15 K (vibrations below 60 cm^-1 counted as 60): 395.5 J/(mol K)
Rotational constants (GHz): 8.488, 0.776, 0.717

### CS(=O)(=O)[C@@H]1C=CC=CC1=O, C7H8O3S

Frequencies (harmonic, cm-1): 52, 68, 153, 164, 190, 250, 274, 307, 350, 447, 465, 489, 498, 535, 579, 611, 742, 770, 782, 789, 868, 966, 971, 982, 984, 991, 1008, 1037, 1153, 1164, 1181, 1194, 1263, 1319, 1355, 1382, 1407, 1448, 1453, 1462, 1613, 1681, 1720, 3066, 3079, 3170, 3186, 3193, 3200, 3215, 3218
Zero-point energy: 89.3 kcal/mol
Entropy at 298.15 K (vibrations below 60 cm^-1 counted as 60): 417.6 J/(mol K)
Rotational constants (GHz): 1.632, 0.936, 0.729

### C[C@@H](CCF)OC(=O)CS, C6H11FO2S

Frequencies (harmonic, cm-1): 21, 43, 61, 96, 134, 162, 189, 210, 236, 270, 303, 383, 413, 471, 542, 590, 697, 755, 817, 868, 870, 903, 965, 987, 1010, 1020, 1087, 1144, 1155, 1175, 1188, 1224, 1262, 1291, 1338, 1352, 1398, 1418, 1422, 1432, 1465, 1468, 1497, 1511, 1523, 1796, 2710, 3045, 3048, 3066, 3070, 3095, 3106, 3126, 3128, 3140, 3146
Zero-point energy: 105.6 kcal/mol
Entropy at 298.15 K (vibrations below 60 cm^-1 counted as 60): 457.7 J/(mol K)
Rotational constants (GHz): 2.049, 0.502, 0.454

### C=Cc1n[nH]nc1OCC, C6H9N3O

Frequencies (harmonic, cm-1): 70, 90, 110, 120, 224, 250, 253, 351, 352, 401, 405, 544, 646, 669, 696, 786, 800, 821, 930, 938, 980, 1022, 1044, 1084, 1142, 1188, 1192, 1226, 1285, 1307, 1320, 1371, 1399, 1430, 1446, 1487, 1495, 1509, 1528, 1559, 1586, 1688, 3051, 3053, 3095, 3134, 3140, 3163, 3184, 3260, 3698
Zero-point energy: 96.5 kcal/mol
Entropy at 298.15 K (vibrations below 60 cm^-1 counted as 60): 407.6 J/(mol K)
Rotational constants (GHz): 1.940, 1.084, 0.701